# Isomers of C13H15NO3 (computed, isolated molecules, 298.15 K, ±0.3 kcal/mol)

isomer: ΔH relative to the lowest isomer listed (kcal/mol)
- C=C[C@H](OC(=O)C[C@@H]1CO1)c1ccc(N)cc1: 0.0
- C=C[C@H](OC(=O)C[C@H]1CO1)c1ccc(N)cc1: 0.0